Distorted molecules, calculated positions (Å), relaxed positions (Å), forces (kcal/mol/Å, ±0.2) and work on the way back, half of force times distance (kcal/mol). Atoms in the order of the SMILES, hydrogens last

O=C(/C=C/c1ccncc1)CC(F)F

atom x y z x0 y0 z0 Fx Fy Fz work
O1 -0.358 -2.854 1.689 -0.358 -2.854 1.689 -0.1 0.0 0.0 0.0
C2 0.137 -1.796 1.353 0.137 -1.796 1.353 0.0 0.0 -0.1 0.0
C3 -0.513 -0.978 0.312 -0.513 -0.978 0.312 0.8 0.2 0.5 0.0
C4 -0.072 0.223 -0.091 -0.072 0.223 -0.091 -0.3 0.3 -0.4 0.0
C5 -0.698 1.068 -1.111 -0.698 1.068 -1.111 -34.3 -33.5 -2.9 0.0
C6 -1.887 0.738 -1.764 -1.887 0.738 -1.764 45.3 -7.8 38.5 0.0
C7 -2.393 1.604 -2.720 -2.393 1.604 -2.720 -113.6 -116.7 -5.0 0.0
N8 -2.152 2.664 -3.256 -1.812 2.758 -3.068 189.1 161.9 30.5 42.6
C9 -0.678 3.070 -2.441 -0.678 3.070 -2.441 -42.5 -9.9 -24.7 0.0
C10 -0.090 2.271 -1.468 -0.090 2.271 -1.468 -17.7 40.5 -40.2 0.0
C11 1.402 -1.288 2.018 1.402 -1.288 2.018 0.1 0.6 0.1 0.0
C12 2.121 -2.387 2.753 2.121 -2.387 2.753 0.6 -0.7 0.4 0.0
F13 2.690 -3.235 1.858 2.690 -3.235 1.858 -0.1 0.1 -0.1 0.0
F14 3.133 -1.845 3.485 3.133 -1.845 3.485 -0.2 0.2 0.0 0.0
H15 -1.404 -1.428 -0.103 -1.404 -1.428 -0.103 -0.4 -0.3 -0.1 0.0
H16 0.827 0.634 0.354 0.827 0.634 0.354 0.1 0.0 0.1 0.0
H17 -2.419 -0.175 -1.539 -2.419 -0.175 -1.539 -0.7 2.9 -2.3 0.0
H18 -3.314 1.364 -3.235 -3.314 1.364 -3.235 -19.5 -38.7 11.6 0.0
H19 -0.215 4.005 -2.729 -0.215 4.005 -2.729 -6.6 -1.0 -4.1 0.0
H20 0.832 2.583 -0.996 0.832 2.583 -0.996 0.4 2.3 -1.4 0.0
H21 2.092 -0.854 1.296 2.092 -0.854 1.296 -0.2 -0.2 0.2 0.0
H22 1.132 -0.507 2.732 1.132 -0.507 2.732 0.1 -0.2 -0.4 0.0
H23 1.487 -2.969 3.414 1.487 -2.969 3.414 -0.2 0.0 -0.1 0.0

Sum of the work: 42.6 kcal/mol. Energy above the relaxed shape: 57.7 kcal/mol

CS[C@H](F)CC(F)F

atom x y z x0 y0 z0 Fx Fy Fz work
C1 1.153 1.672 -2.119 1.121 1.599 -2.076 -35.0 -52.1 78.5 4.1
S2 0.339 -0.016 -1.854 0.446 -0.048 -1.797 7.7 16.9 35.6 1.2
C3 0.165 0.109 0.028 0.137 0.083 -0.044 -11.8 -0.2 -32.7 1.3
F4 1.455 0.155 0.647 1.335 0.174 0.666 -39.7 -2.3 -12.4 2.2
C5 -0.627 -1.147 0.434 -0.613 -1.137 0.442 -22.1 60.1 67.2 0.4
C6 -0.881 -1.265 2.031 -0.902 -1.057 1.917 63.0 202.9 -131.7 27.9
F7 -1.487 -2.299 2.228 -1.577 -2.171 2.303 -74.4 -106.9 54.3 -1.5
F8 -1.703 0.005 2.094 -1.713 0.008 2.170 8.9 -50.4 33.5 1.2
H9 1.972 1.612 -1.403 2.034 1.735 -1.505 3.0 14.2 -13.3 1.6
H10 1.355 1.596 -3.111 1.345 1.670 -3.137 24.3 11.1 -62.4 1.1
H11 0.367 2.354 -1.852 0.391 2.361 -1.815 3.3 15.3 -2.4 0.0
H12 -0.407 1.057 0.215 -0.409 1.001 0.167 21.8 -19.7 4.9 0.4
H13 -0.025 -1.934 0.317 -0.019 -2.030 0.250 52.7 -77.4 -33.4 5.0
H14 -1.608 -1.255 -0.066 -1.561 -1.224 -0.085 16.5 5.2 6.2 0.4
H15 0.032 -0.994 2.593 -0.017 -0.959 2.542 -18.0 -16.6 8.1 -0.1

Sum of the work: 45.5 kcal/mol. Energy above the relaxed shape: 46.0 kcal/mol

CN(CC(N)=O)C(=O)Cc1ccc([N+](=O)[O-])cc1

atom x y z x0 y0 z0 Fx Fy Fz work
C1 -1.843 1.322 0.891 -1.889 1.373 0.778 -58.1 40.2 -115.2 8.9
N2 -1.114 0.694 1.845 -1.072 0.736 1.797 14.4 24.7 47.6 -0.3
C3 -0.611 1.586 2.873 -0.572 1.612 2.847 63.6 2.6 -87.3 2.4
C4 0.715 2.247 2.397 0.715 2.304 2.407 32.5 81.2 -23.0 2.2
N5 1.851 1.458 2.449 1.810 1.514 2.465 26.4 168.1 -51.4 3.8
O6 0.755 3.472 2.001 0.721 3.459 2.022 -9.7 -94.1 29.5 1.1
C7 -0.616 -0.530 1.768 -0.611 -0.534 1.755 -37.5 -27.4 -54.0 0.3
O8 0.233 -0.926 2.501 0.238 -0.940 2.547 51.9 -22.1 49.9 1.4
C9 -1.147 -1.480 0.665 -1.155 -1.464 0.685 -53.7 11.2 6.8 0.4
C10 -0.411 -1.249 -0.649 -0.403 -1.319 -0.616 -1.9 -42.4 58.1 2.4
C11 -1.103 -1.292 -1.830 -1.090 -1.216 -1.825 -17.0 33.3 -58.1 1.0
C12 -0.465 -1.067 -3.036 -0.406 -1.095 -3.027 77.5 -18.6 -1.7 2.5
C13 1.060 -1.059 -2.975 0.979 -1.077 -2.997 -152.8 7.3 -77.1 7.0
N14 1.755 -0.956 -4.272 1.712 -0.948 -4.263 -105.3 7.6 60.5 2.6
O15 2.895 -0.903 -4.183 2.932 -0.932 -4.209 158.6 1.4 -8.0 3.0
O16 1.089 -0.848 -5.251 1.056 -0.865 -5.290 -31.2 -0.8 -54.4 1.6
C17 1.692 -1.140 -1.845 1.695 -1.177 -1.814 9.0 -24.2 87.8 1.8
C18 0.944 -1.342 -0.621 0.994 -1.300 -0.623 80.3 24.9 11.4 2.5
H19 -1.429 2.239 0.429 -1.398 2.290 0.452 17.2 -5.7 17.7 0.3
H20 -1.968 0.730 -0.044 -2.006 0.728 -0.083 -1.3 0.2 21.2 -0.4
H21 -2.838 1.686 1.152 -2.871 1.625 1.180 -3.9 -11.0 14.4 0.6
H22 -0.469 1.042 3.687 -0.408 1.019 3.744 21.2 -54.8 85.3 3.7
H23 -1.225 2.358 3.100 -1.315 2.384 3.034 -52.4 50.0 4.0 2.9
H24 2.786 1.880 2.078 2.670 1.869 2.089 -62.6 -34.2 25.1 4.0
H25 1.645 0.596 2.684 1.698 0.532 2.666 -3.5 -129.2 29.3 3.8
H26 -0.994 -2.511 1.066 -1.013 -2.468 1.081 -1.0 19.7 -10.1 0.4
H27 -2.315 -1.319 0.516 -2.221 -1.313 0.521 55.5 -9.4 6.1 2.6
H28 -2.180 -1.315 -1.831 -2.171 -1.233 -1.830 -4.8 -3.1 3.1 -0.1
H29 -0.908 -1.040 -4.043 -0.922 -1.015 -3.970 0.7 0.4 19.8 0.7
H30 2.741 -1.172 -1.891 2.773 -1.161 -1.839 27.4 0.3 8.8 0.7
H31 1.584 -1.435 0.364 1.531 -1.386 0.313 -39.4 4.0 -46.3 2.3

Sum of the work: 66.0 kcal/mol. Energy above the relaxed shape: 66.2 kcal/mol

C=CCCC(=N)OC[N+](=O)[O-]

atom x y z x0 y0 z0 Fx Fy Fz work
C1 2.859 -0.283 0.057 2.859 -0.283 0.057 0.4 0.2 0.0 0.0
C2 2.084 -0.616 1.087 2.084 -0.616 1.087 -0.4 -0.1 0.3 0.0
C3 0.906 -1.534 0.990 0.906 -1.534 0.990 3.8 -7.1 4.3 0.0
C4 -0.409 -0.823 1.333 -0.409 -0.823 1.333 9.6 -47.8 17.0 0.0
C5 -0.677 0.200 0.386 -0.699 0.322 0.412 -39.1 203.0 30.8 13.2
N6 -0.923 1.537 0.673 -0.923 1.537 0.673 18.6 -105.4 -28.0 0.0
O7 -0.713 -0.109 -0.888 -0.713 -0.109 -0.888 5.1 -38.3 -32.9 0.0
C8 -1.046 0.846 -1.827 -1.046 0.846 -1.827 -2.3 7.8 4.2 0.0
N9 -2.541 1.087 -1.861 -2.541 1.087 -1.861 -0.5 -1.2 2.7 0.0
O10 -2.893 1.956 -2.640 -2.893 1.956 -2.640 1.2 0.0 -0.1 0.0
O11 -3.262 0.411 -1.156 -3.262 0.411 -1.156 1.0 0.0 -1.1 0.0
H12 2.677 -0.687 -0.930 2.677 -0.687 -0.930 -0.1 0.0 -0.3 0.0
H13 3.694 0.392 0.174 3.694 0.392 0.174 -0.3 -0.3 0.0 0.0
H14 2.291 -0.194 2.065 2.291 -0.194 2.065 -0.1 0.3 0.1 0.0
H15 1.026 -2.369 1.683 1.026 -2.369 1.683 0.8 0.0 -0.6 0.0
H16 0.842 -1.949 -0.015 0.842 -1.949 -0.015 0.0 -0.4 -0.4 0.0
H17 -0.385 -0.444 2.353 -0.385 -0.444 2.353 -1.2 4.1 -4.2 0.0
H18 -1.237 -1.529 1.256 -1.237 -1.529 1.256 0.8 -5.5 3.6 0.0
H19 -0.868 1.703 1.670 -0.868 1.703 1.670 1.8 -6.6 2.8 0.0
H20 -0.794 0.464 -2.808 -0.794 0.464 -2.808 0.5 -1.8 0.7 0.0
H21 -0.607 1.818 -1.629 -0.607 1.818 -1.629 0.3 -1.0 1.2 0.0

Sum of the work: 13.2 kcal/mol. Energy above the relaxed shape: 14.2 kcal/mol

C#CCCC(=O)NCc1ccc(C#N)cc1

atom x y z x0 y0 z0 Fx Fy Fz work
C1 1.207 1.329 1.965 1.270 1.379 1.905 415.5 -135.6 -97.8 12.6
C2 0.172 1.607 2.209 0.151 1.739 2.171 -336.8 106.0 57.0 9.4
C3 -1.196 2.136 2.374 -1.227 2.157 2.424 -45.4 -67.9 37.8 0.9
C4 -2.049 2.471 1.157 -2.004 2.338 1.117 132.3 -224.2 4.1 17.8
C5 -2.233 0.929 0.379 -2.099 1.012 0.395 191.6 294.2 -172.4 23.7
O6 -2.689 0.140 0.968 -2.635 0.044 0.910 -132.1 -240.8 132.3 4.2
N7 -1.468 0.850 -0.972 -1.554 0.978 -0.849 -39.3 132.8 99.6 16.3
C8 -1.396 -0.395 -1.586 -1.425 -0.272 -1.579 136.8 131.6 -146.0 5.6
C9 -0.034 -0.911 -1.285 -0.109 -0.956 -1.307 -41.6 6.6 -53.9 2.0
C10 0.921 -0.937 -2.225 0.891 -0.985 -2.276 32.2 3.1 -140.4 3.0
C11 2.137 -1.574 -2.097 2.120 -1.574 -2.010 -56.4 35.7 78.9 3.9
C12 2.365 -1.927 -0.827 2.353 -2.138 -0.757 33.2 -135.8 135.9 18.9
C13 3.655 -2.718 -0.515 3.624 -2.738 -0.469 -237.5 151.0 -60.0 0.8
N14 4.589 -3.242 -0.327 4.653 -3.214 -0.235 201.7 -115.6 43.6 6.8
C15 1.333 -2.224 0.282 1.354 -2.119 0.221 9.0 134.0 -157.3 11.9
C16 0.163 -1.414 -0.076 0.131 -1.531 -0.057 27.4 -119.5 135.3 7.8
H17 2.344 0.871 1.672 2.258 1.053 1.689 -95.5 41.2 26.2 8.1
H18 -1.195 3.019 2.922 -1.230 3.090 2.987 10.4 35.1 30.6 2.1
H19 -1.833 1.380 3.047 -1.730 1.403 3.028 33.0 33.5 -31.5 2.4
H20 -2.933 2.645 1.343 -3.020 2.662 1.344 -196.6 61.2 47.5 9.1
H21 -1.508 3.001 0.595 -1.529 3.099 0.498 77.0 110.7 -106.1 9.8
H22 -0.930 1.826 -1.277 -0.967 1.747 -1.119 -45.3 -92.7 23.2 6.3
H23 -2.134 -0.910 -1.306 -2.254 -0.901 -1.262 -129.1 -103.0 50.8 8.4
H24 -1.542 -0.051 -2.751 -1.529 -0.066 -2.643 11.6 -43.2 52.8 3.3
H25 0.825 -0.659 -3.355 0.709 -0.545 -3.247 -22.1 1.8 51.9 4.2
H26 2.936 -1.637 -2.687 2.897 -1.596 -2.761 56.3 1.0 -71.5 1.6
H27 1.699 -2.635 1.151 1.544 -2.564 1.188 1.7 -19.8 44.2 0.0
H28 -0.674 -1.587 0.635 -0.646 -1.505 0.695 7.9 18.9 -14.8 0.4

Sum of the work: 201.3 kcal/mol. Energy above the relaxed shape: 202.5 kcal/mol